Bond strengths of NCNc1cccc([N+](=O)[O-])c1 (calculated, gas phase, 298.15 K, machine-learned potential, ±2 kJ/mol)

bond	radicals formed	bond dissociation enthalpy (kJ/mol)
C-H	NCNc1cc[c]c([N+](=O)[O-])c1 + hydrogen atom, [H]	487.6
C-H	NCNc1[c]c([N+](=O)[O-])ccc1 + hydrogen atom, [H]	480.2
C-H	NCNc1c[c]cc([N+](=O)[O-])c1 + hydrogen atom, [H]	473.5
C-H	NCNc1[c]ccc([N+](=O)[O-])c1 + hydrogen atom, [H]	471.6
C-N	[NH]CN + O=[N+]([O-])c1c[c]ccc1	426.0
N-H	[NH]CNc1cccc([N+](=O)[O-])c1 + hydrogen atom, [H]	423.9
N-H	NC[N]c1cccc([N+](=O)[O-])c1 + hydrogen atom, [H]	379.0
C-H	N[CH]Nc1cccc([N+](=O)[O-])c1 + hydrogen atom, [H]	378.4
C-N	amino radical, [NH2] + [CH2]Nc1cccc([N+](=O)[O-])c1	336.3
C-N	NCNc1c[c]ccc1 + O=[N+][O-]	309.6
C-N	[CH2]N + [NH]c1cccc([N+](=O)[O-])c1	298.8